**Calculated enthalpies of isomers (gas phase, 298.15 K, ±1.4 kJ/mol)**

C15H29FN3OPS:

| isomer | relative enthalpy (kJ/mol) |
| --- | --- |
| CNCC(C)(C)c1csc([P@](COCN)C[C@@H](C)CCF)n1 | 0 |
| CNCC(C)(C)c1csc([P@](COCN)C[C@H](C)CCF)n1 | 2 |

C20H23OPS:

| isomer | relative enthalpy (kJ/mol) |
| --- | --- |
| CP(C)/C=C/c1cccc(OCc2ccc3c(c2)SCCC3)c1 | 0 |
| CP(C)/C=C\c1cccc(OCc2ccc3c(c2)SCCC3)c1 | 1 |

C6H13NO:

| isomer | relative enthalpy (kJ/mol) |
| --- | --- |
| NCC/C=C/CCO | 0 |
| CO[C@H](N)CC1CC1 | 40 |
| CC(C)(C)CCN=O | 120 |